## Conformers (computed, gas phase, atoms numbered as in the SMILES, hydrogens last, ±0.1 kcal/mol)

### CC(=O)CNC(=O)c1cccc(N)c1

{"conformer": "1", "shape": "C1-C2-C4-N5 -178°; C2-C4-N5-C6 -174°; C4-N5-C6-O7 -2°; N5-C6-C8-C9 19°; C11-C12-N13-H24 158°", "relative_energy_kcal_per_mol": 0.00}
{"conformer": "2", "shape": "C1-C2-C4-N5 179°; C2-C4-N5-C6 177°; C4-N5-C6-O7 1°; N5-C6-C8-C9 -8°; C11-C12-N13-H24 28°", "relative_energy_kcal_per_mol": 0.14}
{"conformer": "3", "shape": "C1-C2-C4-N5 178°; C2-C4-N5-C6 178°; C4-N5-C6-O7 1°; N5-C6-C8-C9 160°; C11-C12-N13-H24 157°", "relative_energy_kcal_per_mol": 0.61}
{"conformer": "4", "shape": "C1-C2-C4-N5 165°; C2-C4-N5-C6 -78°; C4-N5-C6-O7 -11°; N5-C6-C8-C9 19°; C11-C12-N13-H24 -158°", "relative_energy_kcal_per_mol": 1.54}
{"conformer": "5", "shape": "C1-C2-C4-N5 28°; C2-C4-N5-C6 -90°; C4-N5-C6-O7 1°; N5-C6-C8-C9 24°; C11-C12-N13-H24 158°", "relative_energy_kcal_per_mol": 2.14}

### CC(=O)CNC(=O)c1cccc(S)c1

{"conformer": "1", "shape": "C1-C2-C4-N5 -178°; C2-C4-N5-C6 -171°; C4-N5-C6-O7 -3°; N5-C6-C8-C9 14°; C11-C12-S13-H24 177°", "relative_energy_kcal_per_mol": 0.00}
{"conformer": "2", "shape": "C1-C2-C4-N5 -176°; C2-C4-N5-C6 -170°; C4-N5-C6-O7 -4°; N5-C6-C8-C9 17°; C11-C12-S13-H24 1°", "relative_energy_kcal_per_mol": 0.30}
{"conformer": "3", "shape": "C1-C2-C4-N5 178°; C2-C4-N5-C6 171°; C4-N5-C6-O7 4°; N5-C6-C8-C9 161°; C11-C12-S13-H24 -173°", "relative_energy_kcal_per_mol": 0.40}
{"conformer": "4", "shape": "C1-C2-C4-N5 178°; C2-C4-N5-C6 173°; C4-N5-C6-O7 3°; N5-C6-C8-C9 163°; C11-C12-S13-H24 7°", "relative_energy_kcal_per_mol": 0.47}
{"conformer": "5", "shape": "C1-C2-C4-N5 167°; C2-C4-N5-C6 -84°; C4-N5-C6-O7 -11°; N5-C6-C8-C9 20°; C11-C12-S13-H24 179°", "relative_energy_kcal_per_mol": 1.59}

### CC(=O)CNC(=O)c1cccc([N+](=O)[O-])c1

{"conformer": "1", "shape": "C1-C2-C4-N5 -177°; C2-C4-N5-C6 -171°; C4-N5-C6-O7 -3°; N5-C6-C8-C9 -164°; C11-C12-N13-O14 -179°", "relative_energy_kcal_per_mol": 0.00}
{"conformer": "2", "shape": "C1-C2-C4-N5 177°; C2-C4-N5-C6 172°; C4-N5-C6-O7 3°; N5-C6-C8-C9 -17°; C11-C12-N13-O14 179°", "relative_energy_kcal_per_mol": 0.42}
{"conformer": "3", "shape": "C1-C2-C4-N5 -166°; C2-C4-N5-C6 86°; C4-N5-C6-O7 12°; N5-C6-C8-C9 -20°; C11-C12-N13-O14 179°", "relative_energy_kcal_per_mol": 2.12}
{"conformer": "4", "shape": "C1-C2-C4-N5 27°; C2-C4-N5-C6 -92°; C4-N5-C6-O7 3°; N5-C6-C8-C9 162°; C11-C12-N13-O14 0°", "relative_energy_kcal_per_mol": 2.75}
{"conformer": "5", "shape": "C1-C2-C4-N5 -29°; C2-C4-N5-C6 92°; C4-N5-C6-O7 -2°; N5-C6-C8-C9 161°; C11-C12-N13-O14 -179°", "relative_energy_kcal_per_mol": 2.78}

### CC(=O)NCNC(=O)c1cccc(C#N)c1

{"conformer": "1", "shape": "C1-C2-N4-C5 174°; C2-N4-C5-N6 -66°; N4-C5-N6-C7 -70°; C5-N6-C7-O8 -8°; N6-C7-C9-C10 21°", "relative_energy_kcal_per_mol": 0.00}
{"conformer": "2", "shape": "C1-C2-N4-C5 -173°; C2-N4-C5-N6 66°; N4-C5-N6-C7 70°; C5-N6-C7-O8 7°; N6-C7-C9-C10 161°", "relative_energy_kcal_per_mol": 0.02}
{"conformer": "3", "shape": "C1-C2-N4-C5 -174°; C2-N4-C5-N6 65°; N4-C5-N6-C7 72°; C5-N6-C7-O8 12°; N6-C7-C9-C10 -155°", "relative_energy_kcal_per_mol": 0.48}
{"conformer": "4", "shape": "C1-C2-N4-C5 -177°; C2-N4-C5-N6 64°; N4-C5-N6-C7 77°; C5-N6-C7-O8 12°; N6-C7-C9-C10 -155°", "relative_energy_kcal_per_mol": 0.51}
{"conformer": "5", "shape": "C1-C2-N4-C5 -176°; C2-N4-C5-N6 65°; N4-C5-N6-C7 73°; C5-N6-C7-O8 11°; N6-C7-C9-C10 -160°", "relative_energy_kcal_per_mol": 0.51}

### CC(=O)NCNC(=O)c1cccc(C(=O)O)c1

{"conformer": "1", "shape": "C1-C2-N4-C5 -176°; C2-N4-C5-N6 69°; N4-C5-N6-C7 70°; C5-N6-C7-O8 6°; N6-C7-C9-C10 164°", "relative_energy_kcal_per_mol": 0.00}
{"conformer": "2", "shape": "C1-C2-N4-C5 -173°; C2-N4-C5-N6 68°; N4-C5-N6-C7 70°; C5-N6-C7-O8 7°; N6-C7-C9-C10 165°", "relative_energy_kcal_per_mol": 0.00}
{"conformer": "3", "shape": "C1-C2-N4-C5 -173°; C2-N4-C5-N6 68°; N4-C5-N6-C7 70°; C5-N6-C7-O8 7°; N6-C7-C9-C10 -18°", "relative_energy_kcal_per_mol": 0.62}
{"conformer": "4", "shape": "C1-C2-N4-C5 -170°; C2-N4-C5-N6 66°; N4-C5-N6-C7 68°; C5-N6-C7-O8 8°; N6-C7-C9-C10 -20°", "relative_energy_kcal_per_mol": 0.65}
{"conformer": "5", "shape": "C1-C2-N4-C5 -174°; C2-N4-C5-N6 66°; N4-C5-N6-C7 70°; C5-N6-C7-O8 11°; N6-C7-C9-C10 26°", "relative_energy_kcal_per_mol": 1.10}

### CC(=O)NCNC(=O)c1cccc(C(C)(C)C)c1

{"conformer": "1", "shape": "C1-C2-N4-C5 -174°; C2-N4-C5-N6 69°; N4-C5-N6-C7 70°; C5-N6-C7-O8 7°; N6-C7-C9-C10 -15°", "relative_energy_kcal_per_mol": 0.00}
{"conformer": "2", "shape": "C1-C2-N4-C5 -170°; C2-N4-C5-N6 67°; N4-C5-N6-C7 68°; C5-N6-C7-O8 7°; N6-C7-C9-C10 -20°", "relative_energy_kcal_per_mol": 0.08}
{"conformer": "3", "shape": "C1-C2-N4-C5 172°; C2-N4-C5-N6 -67°; N4-C5-N6-C7 -70°; C5-N6-C7-O8 -11°; N6-C7-C9-C10 -21°", "relative_energy_kcal_per_mol": 0.39}
{"conformer": "4", "shape": "C1-C2-N4-C5 -173°; C2-N4-C5-N6 64°; N4-C5-N6-C7 71°; C5-N6-C7-O8 14°; N6-C7-C9-C10 -155°", "relative_energy_kcal_per_mol": 0.53}
{"conformer": "5", "shape": "C1-C2-N4-C5 174°; C2-N4-C5-N6 -70°; N4-C5-N6-C7 -69°; C5-N6-C7-O8 -7°; N6-C7-C9-C10 -166°", "relative_energy_kcal_per_mol": 0.83}